**Computed reaction enthalpies from bond strengths (isolated molecules, 298.15 K, bond dissociation enthalpies in kJ/mol, ±2 kJ/mol)**

CCCOC(=O)C(N)S + methane (C) -> propane (CCC) + COC(=O)C(N)S: ΔH 23.7 kJ/mol
  broken: C-C in CCCOC(=O)C(N)S 379.8, C-H in methane (C) 438.0
  formed: C-C in propane (CCC) 372.4, C-H in COC(=O)C(N)S 421.7